# Computed conformers (isolated molecules, atoms numbered as in the SMILES, hydrogens last, from a machine-learned potential, ±0.004 eV)

## O=C(OCBr)n1c(CC(F)(F)F)nc2c1CCCC2

| conformer | shape | relative energy (eV) |
| --- | --- | --- |
| 1 | O1-C2-O3-C4 -8°; C2-O3-C4-Br5 -86°; O1-C2-N6-C7 -20°; N6-C7-C8-C9 -79°; C7-C8-C9-F10 -63° | 0.000 |
| 2 | O1-C2-O3-C4 -4°; C2-O3-C4-Br5 -83°; O1-C2-N6-C7 168°; N6-C7-C8-C9 -80°; C7-C8-C9-F10 -65° | 0.059 |
| 3 | O1-C2-O3-C4 -6°; C2-O3-C4-Br5 -84°; O1-C2-N6-C7 -8°; N6-C7-C8-C9 -180°; C7-C8-C9-F10 61° | 0.082 |
| 4 | O1-C2-O3-C4 -10°; C2-O3-C4-Br5 -168°; O1-C2-N6-C7 163°; N6-C7-C8-C9 -75°; C7-C8-C9-F10 59° | 0.108 |

## C#CCS(=O)(=O)[C@H]1C[C@H]([C@H](O)n2cnnc2C(F)(F)F)CCS1

| conformer | shape | relative energy (eV) |
| --- | --- | --- |
| 1 | C2-C3-S4-O5 58°; C3-S4-C7-C8 170°; C8-C9-C10-O11 -180°; C9-C10-O11-H32 -57°; C9-C10-N12-C13 45°; S4 on C7 axial; C10 on C9 equatorial | 0.000 |
| 2 | C2-C3-S4-O5 45°; C3-S4-C7-C8 70°; C8-C9-C10-O11 179°; C9-C10-O11-H32 173°; C9-C10-N12-C13 -101°; S4 on C7 axial; C10 on C9 equatorial | 0.136 |
| 3 | C2-C3-S4-O5 166°; C3-S4-C7-C8 54°; C8-C9-C10-O11 -62°; C9-C10-O11-H32 172°; C9-C10-N12-C13 -70°; S4 on C7 axial; C10 on C9 equatorial | 0.232 |
| 4 | C2-C3-S4-O5 54°; C3-S4-C7-C8 95°; C8-C9-C10-O11 180°; C9-C10-O11-H32 -51°; C9-C10-N12-C13 46°; S4 on C7 equatorial; C10 on C9 axial | 0.240 |
| 5 | C2-C3-S4-O5 -64°; C3-S4-C7-C8 57°; C8-C9-C10-O11 -71°; C9-C10-O11-H32 -11°; C9-C10-N12-C13 94° | 0.266 |